# Electron affinities of radicals (calculated, isolated molecules, 298.15 K, ±0.5 kcal/mol)

radical: anion; electron affinity (kcal/mol)
[C]#CCOC(=O)C(O)O: [C-]#CCOC(=O)C(O)O; 84.9
C#CCOC(=O)[C](O)O: C#CCOC(=O)[C-](O)O; 24.0
C#CCOC(=O)C([O])O: C#CCOC(=O)C([O-])O; 67.5